Enthalpies of homolysis (computed, isolated molecules, 298.15 K, ±0.5 kcal/mol):

**COC(=O)c1nccc(CC#N)n1**

bond: radicals formed | enthalpy of homolysis (kcal/mol)
C-H: COC(=O)c1nc[c]c(CC#N)n1 + [H] | 115.8
C-C: [CH2]c1ccnc(C(=O)OC)n1 + [C]#N | 109.5
C-H: COC(=O)c1n[c]cc(CC#N)n1 + [H] | 107.5
C-H: [CH2]OC(=O)c1nccc(CC#N)n1 + [H] | 99.2
C-O: C[O] + N#CCc1ccnc([C]=O)n1 | 99.1
C-C: CO[C]=O + N#CCc1ccn[c]n1 | 97.9
C-C: COC(=O)c1n[c]ccn1 + [CH2]C#N | 91.7
C-O: [CH3] + N#CCc1ccnc(C([O])=O)n1 | 86.9
C-H: COC(=O)c1nccc([CH]C#N)n1 + [H] | 86.3

**COC(=O)c1nccc(N)n1**

C-H: COC(=O)c1nc[c]c(N)n1 + [H] | 114.3
C-N: COC(=O)c1n[c]ccn1 + [NH2] | 108.0
C-H: COC(=O)c1n[c]cc(N)n1 + [H] | 107.5
N-H: COC(=O)c1nccc([NH])n1 + [H] | 101.3
C-H: [CH2]OC(=O)c1nccc(N)n1 + [H] | 98.9
C-O: C[O] + Nc1ccnc([C]=O)n1 | 98.3
C-C: CO[C]=O + Nc1ccn[c]n1 | 97.4
C-O: [CH3] + Nc1ccnc(C([O])=O)n1 | 85.6